Electron affinities of radicals (calculated, isolated molecules, 298.15 K, ±1.9 kJ/mol):

| radical | anion | electron affinity (kJ/mol) |
| --- | --- | --- |
| CC(=O)OC(C)C[NH] | CC(=O)OC(C)C[NH-] | 102.5 |
| N[C]1CC(CO)OC1=O | N[C-]1CC(CO)OC1=O | 129.4 |
| [NH]C1CC(CO)OC1=O | [NH-]C1CC(CO)OC1=O | 163.5 |
| C#CCO[CH]C=O | C#CCO[CH-]C=O | 166.8 |
| [CH2]C(=O)OC(C)CN | [CH2-]C(=O)OC(C)CN | 186.0 |
| [CH2]S(=O)CC=N | [CH2-]S(=O)CC=N | 191.1 |
| COOCCC[O] | COOCCC[O-] | 195.6 |
| CS(=O)[CH]C=N | CS(=O)[CH-]C=N | 219.4 |
| N#C[CH]C=NCCN | N#C[CH-]C=NCCN | 240.0 |
| [O]CCSc1nnns1 | [O-]CCSc1nnns1 | 259.8 |
| NC1CC(C[O])OC1=O | NC1CC(C[O-])OC1=O | 272.4 |
| [C]#CCOCC=O | [C-]#CCOCC=O | 332.3 |